Computed conformers (gas phase, atoms numbered as in the SMILES, hydrogens last, ±0.4 kJ/mol)

CC(=O)[C@H](F)COc1ccccc1:

{"conformer": "1", "shape": "C1-C2-C4-F5 11°; C2-C4-C6-O7 55°; C4-C6-O7-C8 -179°; C6-O7-C8-C9 1°", "energy_above_the_lowest_kj_per_mol": 0.0}
{"conformer": "2", "shape": "C1-C2-C4-F5 -8°; C2-C4-C6-O7 -169°; C4-C6-O7-C8 -178°; C6-O7-C8-C9 -3°", "energy_above_the_lowest_kj_per_mol": 4.3}
{"conformer": "3", "shape": "C1-C2-C4-F5 -2°; C2-C4-C6-O7 -163°; C4-C6-O7-C8 77°; C6-O7-C8-C9 -175°", "energy_above_the_lowest_kj_per_mol": 4.8}
{"conformer": "4", "shape": "C1-C2-C4-F5 15°; C2-C4-C6-O7 50°; C4-C6-O7-C8 101°; C6-O7-C8-C9 163°", "energy_above_the_lowest_kj_per_mol": 5.7}

C=CCN(c1c[nH]nn1)c1cc(C=C)ccc1OC(F)(F)F:

{"conformer": "1", "shape": "C1-C2-C3-N4 -112°; C2-C3-N4-C5 -78°; C3-N4-C5-C6 -177°; C3-N4-C10-C11 -109°; C11-C12-C13-C14 -12°", "energy_above_the_lowest_kj_per_mol": 0.0}
{"conformer": "2", "shape": "C1-C2-C3-N4 -113°; C2-C3-N4-C5 -78°; C3-N4-C5-C6 -177°; C3-N4-C10-C11 -108°; C11-C12-C13-C14 -169°", "energy_above_the_lowest_kj_per_mol": 0.4}
{"conformer": "3", "shape": "C1-C2-C3-N4 -115°; C2-C3-N4-C5 75°; C3-N4-C5-C6 -160°; C3-N4-C10-C11 -120°; C11-C12-C13-C14 -171°", "energy_above_the_lowest_kj_per_mol": 4.0}
{"conformer": "4", "shape": "C1-C2-C3-N4 -112°; C2-C3-N4-C5 -77°; C3-N4-C5-C6 180°; C3-N4-C10-C11 -107°; C11-C12-C13-C14 -167°", "energy_above_the_lowest_kj_per_mol": 5.8}
{"conformer": "5", "shape": "C1-C2-C3-N4 -133°; C2-C3-N4-C5 73°; C3-N4-C5-C6 -2°; C3-N4-C10-C11 -119°; C11-C12-C13-C14 -174°", "energy_above_the_lowest_kj_per_mol": 5.9}

CCO[C@H](Oc1ocnc1N(C)C)c1cnon1:

{"conformer": "1", "shape": "C1-C2-O3-C4 171°; C2-O3-C4-O5 -71°; O3-C4-O5-C6 -55°; C4-O5-C6-O7 -85°; N9-C10-N11-C12 -119°", "energy_above_the_lowest_kj_per_mol": 0.0}
{"conformer": "2", "shape": "C1-C2-O3-C4 -176°; C2-O3-C4-O5 -66°; O3-C4-O5-C6 -57°; C4-O5-C6-O7 168°; N9-C10-N11-C12 62°", "energy_above_the_lowest_kj_per_mol": 4.7}
{"conformer": "3", "shape": "C1-C2-O3-C4 138°; C2-O3-C4-O5 -108°; O3-C4-O5-C6 57°; C4-O5-C6-O7 -121°; N9-C10-N11-C12 -123°", "energy_above_the_lowest_kj_per_mol": 6.1}
{"conformer": "4", "shape": "C1-C2-O3-C4 180°; C2-O3-C4-O5 62°; O3-C4-O5-C6 166°; C4-O5-C6-O7 180°; N9-C10-N11-C12 -60°", "energy_above_the_lowest_kj_per_mol": 8.6}
{"conformer": "5", "shape": "C1-C2-O3-C4 -168°; C2-O3-C4-O5 61°; O3-C4-O5-C6 65°; C4-O5-C6-O7 -150°; N9-C10-N11-C12 65°", "energy_above_the_lowest_kj_per_mol": 10.7}

CC(=O)O[C@H]1CC[C@H](CN)C1=O:

{"conformer": "1", "shape": "C1-C2-O4-C5 -178°; C2-O4-C5-C6 -72°; C7-C8-C9-N10 170°; C8-C9-N10-H24 61°", "energy_above_the_lowest_kj_per_mol": 0.0}
{"conformer": "2", "shape": "C1-C2-O4-C5 179°; C2-O4-C5-C6 85°; C7-C8-C9-N10 -66°; C8-C9-N10-H24 -79°", "energy_above_the_lowest_kj_per_mol": 0.2}
{"conformer": "3", "shape": "C1-C2-O4-C5 -179°; C2-O4-C5-C6 -72°; C7-C8-C9-N10 175°; C8-C9-N10-H24 52°", "energy_above_the_lowest_kj_per_mol": 0.4}
{"conformer": "4", "shape": "C1-C2-O4-C5 -178°; C2-O4-C5-C6 -71°; C7-C8-C9-N10 -54°; C8-C9-N10-H24 -151°", "energy_above_the_lowest_kj_per_mol": 1.8}
{"conformer": "5", "shape": "C1-C2-O4-C5 179°; C2-O4-C5-C6 84°; C7-C8-C9-N10 169°; C8-C9-N10-H24 62°", "energy_above_the_lowest_kj_per_mol": 2.3}

O=S(=O)(Nc1cnsc1)[C@H]1CC[C@H](NC[C@H]2C[C@H]3C[C@H]3S2)N1:

{"conformer": "1", "shape": "O1-S2-N4-C5 -172°; S2-N4-C5-C6 -134°; O1-S2-C10-C11 -176°; C12-C13-N14-C15 -178°; C13-N14-C15-C16 -53°", "energy_above_the_lowest_kj_per_mol": 0.0}
{"conformer": "2", "shape": "O1-S2-N4-C5 -175°; S2-N4-C5-C6 -133°; O1-S2-C10-C11 169°; C12-C13-N14-C15 64°; C13-N14-C15-C16 173°", "energy_above_the_lowest_kj_per_mol": 4.7}
{"conformer": "3", "shape": "O1-S2-N4-C5 -177°; S2-N4-C5-C6 52°; O1-S2-C10-C11 78°; C12-C13-N14-C15 69°; C13-N14-C15-C16 176°", "energy_above_the_lowest_kj_per_mol": 6.9}
{"conformer": "4", "shape": "O1-S2-N4-C5 36°; S2-N4-C5-C6 165°; O1-S2-C10-C11 68°; C12-C13-N14-C15 -64°; C13-N14-C15-C16 -174°", "energy_above_the_lowest_kj_per_mol": 7.1}
{"conformer": "5", "shape": "O1-S2-N4-C5 -176°; S2-N4-C5-C6 52°; O1-S2-C10-C11 74°; C12-C13-N14-C15 166°; C13-N14-C15-C16 -63°", "energy_above_the_lowest_kj_per_mol": 11.0}

CS(=O)(=O)c1ccccc1SC[C@H]1CCCNCC1:

{"conformer": "1", "shape": "C1-S2-C5-C6 119°; C9-C10-S11-C12 57°; C10-S11-C12-C13 80°; S11-C12-C13-C14 -69°", "energy_above_the_lowest_kj_per_mol": 0.0}
{"conformer": "2", "shape": "C1-S2-C5-C6 -115°; C9-C10-S11-C12 -98°; C10-S11-C12-C13 59°; S11-C12-C13-C14 64°", "energy_above_the_lowest_kj_per_mol": 1.1}
{"conformer": "3", "shape": "C1-S2-C5-C6 -120°; C9-C10-S11-C12 -68°; C10-S11-C12-C13 -77°; S11-C12-C13-C14 166°", "energy_above_the_lowest_kj_per_mol": 4.4}
{"conformer": "4", "shape": "C1-S2-C5-C6 -115°; C9-C10-S11-C12 -94°; C10-S11-C12-C13 -173°; S11-C12-C13-C14 70°", "energy_above_the_lowest_kj_per_mol": 5.6}
{"conformer": "5", "shape": "C1-S2-C5-C6 -119°; C9-C10-S11-C12 -64°; C10-S11-C12-C13 -72°; S11-C12-C13-C14 165°", "energy_above_the_lowest_kj_per_mol": 7.1}